One bond to hydrogen stretched or pressed: computed positions (Å) and forces (eV/Å, ±0.009); atoms in the order of the SMILES, hydrogens last

molecule,bond,relaxed length (Å),length (Å),"force on H, away from its neighbour (eV/Å)",energy above the relaxed shape (eV)
C/N=C(\O)CCO,C1–H8,1.09,0.96,6.45,0.37

**C/N=C(\O)CCO**

atom x y z Fx Fy Fz
C1 2.20 0.94 0.08 -4.69 3.11 -2.49
N2 1.01 0.11 0.19 -0.08 0.01 -0.02
C3 -0.05 0.55 -0.33 0.01 0.01 0.01
O4 -0.08 1.77 -0.95 -0.01 -0.01 -0.01
C5 -1.35 -0.19 -0.27 -0.02 0.00 -0.02
C6 -1.20 -1.60 0.27 -0.04 -0.02 0.01
O7 -0.72 -1.62 1.60 0.01 0.01 0.01
H8 2.94 0.46 0.46 4.95 -3.23 2.59
H9 2.43 1.17 -0.96 -0.08 0.06 -0.02
H10 2.08 1.88 0.61 -0.08 0.05 -0.06
H11 -0.96 1.93 -1.29 0.00 0.00 0.01
H12 -2.05 0.37 0.36 -0.01 0.00 0.01
H13 -1.78 -0.23 -1.28 0.00 0.00 0.00
H14 -0.54 -2.17 -0.39 0.01 -0.01 -0.01
H15 -2.17 -2.09 0.28 0.02 0.01 0.00
H16 0.15 -1.20 1.55 -0.01 0.00 0.00